Computed conformers (gas phase, atoms numbered as in the SMILES, hydrogens last, machine-learned potential, ±0.1 kcal/mol)

**C=C[C@@H](OC/C=C\C(=C)C)[S@@](C)=O**

conformer: shape | energy above the lowest (kcal/mol)
1: C1-C2-C3-O4 5°; C2-C3-O4-C5 -153°; C3-O4-C5-C6 72°; O4-C5-C6-C7 -121°; C6-C7-C8-C9 179° | 0.00
2: C1-C2-C3-O4 4°; C2-C3-O4-C5 -126°; C3-O4-C5-C6 -68°; O4-C5-C6-C7 127°; C6-C7-C8-C9 48° | 0.34
3: C1-C2-C3-O4 -1°; C2-C3-O4-C5 -92°; C3-O4-C5-C6 -70°; O4-C5-C6-C7 116°; C6-C7-C8-C9 -178° | 0.61
4: C1-C2-C3-O4 3°; C2-C3-O4-C5 -169°; C3-O4-C5-C6 -108°; O4-C5-C6-C7 130°; C6-C7-C8-C9 49° | 1.02
5: C1-C2-C3-O4 136°; C2-C3-O4-C5 -152°; C3-O4-C5-C6 179°; O4-C5-C6-C7 127°; C6-C7-C8-C9 180° | 1.47

**C=C[C@@H](OC/C=C\C(=C)C)[S@](C)=O**

1: C1-C2-C3-O4 1°; C2-C3-O4-C5 -148°; C3-O4-C5-C6 65°; O4-C5-C6-C7 -136°; C6-C7-C8-C9 48° | 0.00
2: C1-C2-C3-O4 -1°; C2-C3-O4-C5 -112°; C3-O4-C5-C6 -63°; O4-C5-C6-C7 143°; C6-C7-C8-C9 43° | 0.09
3: C1-C2-C3-O4 159°; C2-C3-O4-C5 -151°; C3-O4-C5-C6 72°; O4-C5-C6-C7 -134°; C6-C7-C8-C9 -46° | 0.30
4: C1-C2-C3-O4 4°; C2-C3-O4-C5 -146°; C3-O4-C5-C6 68°; O4-C5-C6-C7 65°; C6-C7-C8-C9 -169° | 0.47
5: C1-C2-C3-O4 -6°; C2-C3-O4-C5 -85°; C3-O4-C5-C6 -77°; O4-C5-C6-C7 117°; C6-C7-C8-C9 53° | 1.11